Conformers of C[C@@H]([C@H](N)c1ncon1)N(C)C, calculated (isolated molecules, atoms numbered as in the SMILES, hydrogens last, machine-learned potential, ±0.1 kcal/mol):

conformer: shape, energy above the lowest (kcal/mol)
1: C1-C2-C3-N4 -64°; C2-C3-N4-H18 172°; C2-C3-C5-N6 63°; C1-C2-N10-C11 74°, 0.00
2: C1-C2-C3-N4 -65°; C2-C3-N4-H18 172°; C2-C3-C5-N6 -99°; C1-C2-N10-C11 -53°, 1.65
3: C1-C2-C3-N4 64°; C2-C3-N4-H18 33°; C2-C3-C5-N6 -65°; C1-C2-N10-C11 49°, 1.70
4: C1-C2-C3-N4 -64°; C2-C3-N4-H18 -57°; C2-C3-C5-N6 64°; C1-C2-N10-C11 -53°, 1.75
5: C1-C2-C3-N4 66°; C2-C3-N4-H18 35°; C2-C3-C5-N6 95°; C1-C2-N10-C11 50°, 1.87